Computed effects of one substituent (isolated molecules, 298.15 K, ±0.02 eV)

**Bond dissociation enthalpy**

{"substituent": "methyl", "molecule": "Cc1cccc(CCc2ccccc2)c1", "product": "Cc1cccc(C[CH]c2ccccc2)c1 + [H]", "bond_dissociation_enthalpy_ev": 3.878}
{"substituent": "formyl", "molecule": "O=Cc1cccc(CCc2ccccc2)c1", "product": "O=Cc1cccc(C[CH]c2ccccc2)c1 + [H]", "bond_dissociation_enthalpy_ev": 3.881}
{"substituent": "carboxy", "molecule": "O=C(O)c1cccc(CCc2ccccc2)c1", "product": "O=C(O)c1cccc(C[CH]c2ccccc2)c1 + [H]", "bond_dissociation_enthalpy_ev": 3.883}
{"substituent": "methoxycarbonyl", "molecule": "COC(=O)c1cccc(CCc2ccccc2)c1", "product": "COC(=O)c1cccc(C[CH]c2ccccc2)c1 + [H]", "bond_dissociation_enthalpy_ev": 3.876}
{"substituent": "fluoro", "molecule": "Fc1cccc(CCc2ccccc2)c1", "product": "Fc1cccc(C[CH]c2ccccc2)c1 + [H]", "bond_dissociation_enthalpy_ev": 3.866}
{"substituent": "acetoxy", "molecule": "CC(=O)Oc1cccc(CCc2ccccc2)c1", "product": "CC(=O)Oc1cccc(C[CH]c2ccccc2)c1 + [H]", "bond_dissociation_enthalpy_ev": 3.901}
{"substituent": "amino", "molecule": "Nc1cccc(CCc2ccccc2)c1", "product": "Nc1cccc(C[CH]c2ccccc2)c1 + [H]", "bond_dissociation_enthalpy_ev": 3.874}
{"substituent": "vinyl", "molecule": "C=Cc1cccc(CCc2ccccc2)c1", "product": "C=Cc1cccc(C[CH]c2ccccc2)c1 + [H]", "bond_dissociation_enthalpy_ev": 3.890}
{"substituent": "aminomethyl", "molecule": "NCc1cccc(CCc2ccccc2)c1", "product": "NCc1cccc(C[CH]c2ccccc2)c1 + [H]", "bond_dissociation_enthalpy_ev": 3.907}
{"substituent": "cyano", "molecule": "N#Cc1cccc(CCc2ccccc2)c1", "product": "N#Cc1cccc(C[CH]c2ccccc2)c1 + [H]", "bond_dissociation_enthalpy_ev": 3.875}
{"substituent": "chloro", "molecule": "Clc1cccc(CCc2ccccc2)c1", "product": "Clc1cccc(C[CH]c2ccccc2)c1 + [H]", "bond_dissociation_enthalpy_ev": 3.872}
{"substituent": "hydroxy", "molecule": "Oc1cccc(CCc2ccccc2)c1", "product": "Oc1cccc(C[CH]c2ccccc2)c1 + [H]", "bond_dissociation_enthalpy_ev": 3.873}

**Deprotonation enthalpy**

{"substituent": "nitro", "molecule": "CS(=O)CC[N+](=O)[O-]", "product": "CS(=O)C[CH-][N+](=O)[O-]", "deprotonation_enthalpy_ev": 14.715}
{"substituent": "carbamoyl", "molecule": "CS(=O)CCC(N)=O", "product": "CS(=O)C[CH-]C(N)=O", "deprotonation_enthalpy_ev": 15.489}
{"substituent": "methoxycarbonyl", "molecule": "COC(=O)CCS(C)=O", "product": "COC(=O)[CH-]CS(C)=O", "deprotonation_enthalpy_ev": 15.403}
{"substituent": "cyano", "molecule": "CS(=O)CCC#N", "product": "CS(=O)C[CH-]C#N", "deprotonation_enthalpy_ev": 15.337}
{"substituent": "formyl", "molecule": "CS(=O)CCC=O", "product": "CS(=O)C[CH-]C=O", "deprotonation_enthalpy_ev": 15.078}
{"substituent": "acetyl", "molecule": "CC(=O)CCS(C)=O", "product": "CC(=O)[CH-]CS(C)=O", "deprotonation_enthalpy_ev": 15.201}
{"substituent": "methylsulfonyl", "molecule": "CS(=O)CCS(C)(=O)=O", "product": "CS(=O)C[CH-]S(C)(=O)=O", "deprotonation_enthalpy_ev": 15.303}
{"substituent": "carboxy", "molecule": "CS(=O)CCC(=O)O", "product": "CS(=O)C[CH-]C(=O)O", "deprotonation_enthalpy_ev": 15.172}

**Proton affinity**

{"substituent": "fluoro", "molecule": "CC(=O)OC(N)C(=O)OCF", "product": "CC(=O)OC(N)C(=[OH+])OCF", "proton_affinity_ev": 8.776}
{"substituent": "ethynyl", "molecule": "C#CCOC(=O)C(N)OC(C)=O", "product": "C#CCOC(=[OH+])C(N)OC(C)=O", "proton_affinity_ev": 8.977}
{"substituent": "cyano", "molecule": "CC(=O)OC(N)C(=O)OCC#N", "product": "CC(=O)OC(N)C(=[OH+])OCC#N", "proton_affinity_ev": 8.585}
{"substituent": "formyl", "molecule": "CC(=O)OC(N)C(=O)OCC=O", "product": "CC(=O)OC(N)C(=[OH+])OCC=O", "proton_affinity_ev": 8.934}
{"substituent": "isopropyl", "molecule": "CC(=O)OC(N)C(=O)OCC(C)C", "product": "CC(=O)OC(N)C(=[OH+])OCC(C)C", "proton_affinity_ev": 9.135}
{"substituent": "cyclopropyl", "molecule": "CC(=O)OC(N)C(=O)OCC1CC1", "product": "CC(=O)OC(N)C(=[OH+])OCC1CC1", "proton_affinity_ev": 9.124}
{"substituent": "phenyl", "molecule": "CC(=O)OC(N)C(=O)OCc1ccccc1", "product": "CC(=O)OC(N)C(=[OH+])OCc1ccccc1", "proton_affinity_ev": 9.191}
{"substituent": "hydroxymethyl", "molecule": "CC(=O)OC(N)C(=O)OCCO", "product": "CC(=O)OC(N)C(=[OH+])OCCO", "proton_affinity_ev": 9.157}
{"substituent": "methoxycarbonyl", "molecule": "COC(=O)COC(=O)C(N)OC(C)=O", "product": "COC(=O)COC(=[OH+])C(N)OC(C)=O", "proton_affinity_ev": 9.050}
{"substituent": "H", "molecule": "COC(=O)C(N)OC(C)=O", "product": "COC(=[OH+])C(N)OC(C)=O", "proton_affinity_ev": 8.997}
{"substituent": "mercapto", "molecule": "CC(=O)OC(N)C(=O)OCS", "product": "CC(=O)OC(N)C(=[OH+])OCS", "proton_affinity_ev": 8.939}
{"substituent": "bromo", "molecule": "CC(=O)OC(N)C(=O)OCBr", "product": "CC(=O)OC(N)C(=[OH+])OCBr", "proton_affinity_ev": 8.811}